Calculated forces (±0.009 eV/Å), one bond to hydrogen stretched or pressed. Atoms in the order of the SMILES, hydrogens last

molecule,bond,relaxed length (Å),length (Å),"force on H, away from its neighbour (eV/Å)",energy above the relaxed shape (eV)
O=C(CCC(=O)C(F)F)Oc1ccccc1,C13–H23,1.080,1.403,-4.778,1.040
CC#C/C(CC(F)F)=N\O,C1–H13,1.088,1.001,3.737,0.149